## Proton affinities of C=Cc1cc(C(C)=O)cc(OC)n1 (calculated, gas phase, 298.15 K, machine-learned potential, ±2 kJ/mol)

ion formed	atom	proton affinity (kJ/mol)
C=Cc1cc(C(C)=O)cc(OC)[nH+]1	N	932.7
C=Cc1cc(C(C)=[OH+])cc(OC)n1	O	835.6
C=Cc1cc(C(C)=O)cc([OH+]C)n1	O	780.0